Calculated positions (pm), molecules relaxed and distorted. Atoms in the order of the SMILES, hydrogens last

# C=C[C@@H](S/C=C\c1cccs1)[S@](C)=O

219 zJ higher:
atom,x (pm),y (pm),z (pm)
C1,285.7,42.2,-116.8
C2,251.8,-88.0,-126.9
C3,149.0,-152.2,-48.4
S4,25.0,-50.4,44.0
C5,-37.6,40.1,-86.1
C6,-111.6,155.7,-73.3
C7,-154.1,223.3,57.7
C8,-154.4,170.0,184.1
C9,-200.1,264.4,274.4
C10,-254.6,378.8,213.6
S11,-232.6,374.6,46.0
S12,47.4,-268.8,-167.6
C13,-23.3,-375.5,-34.6
O14,144.6,-357.4,-229.7
H15,370.7,78.7,-181.4
H16,240.6,104.5,-58.3
H17,305.9,-166.2,-194.3
H18,188.8,-229.5,35.9
H19,-1.8,14.7,-184.9
H20,-138.9,210.2,-158.1
H21,-102.5,80.5,212.2
H22,-211.7,249.6,383.3
H23,-303.0,465.6,257.6
H24,-82.7,-440.9,-92.1
H25,58.4,-420.5,15.4
H26,-83.2,-309.6,25.6

Relaxed:
atom,x (pm),y (pm),z (pm)
C1,290.0,35.9,-117.8
C2,255.0,-92.3,-126.3
C3,144.6,-157.8,-48.8
S4,33.7,-50.2,43.0
C5,-30.3,48.6,-86.2
C6,-107.6,157.4,-70.2
C7,-153.7,217.4,53.3
C8,-148.6,174.1,184.0
C9,-205.2,266.6,275.3
C10,-252.8,379.1,213.8
S11,-229.3,372.6,44.9
S12,49.8,-267.2,-163.9
C13,-24.9,-370.2,-37.3
O14,150.7,-351.9,-231.8
H15,372.9,73.4,-176.0
H16,238.2,105.1,-53.0
H17,308.3,-160.0,-192.0
H18,186.9,-225.6,25.9
H19,-3.5,16.9,-185.9
H20,-138.4,207.2,-161.3
H21,-107.6,79.1,214.1
H22,-210.5,250.5,381.9
H23,-300.3,464.6,258.8
H24,-85.8,-443.4,-89.8
H25,55.0,-420.3,17.0
H26,-86.6,-309.5,28.3

# CC(=O)OC/C=C/CCO

197 zJ higher:
atom,x (pm),y (pm),z (pm)
C1,-168.3,-252.6,264.7
C2,-47.8,-170.8,258.6
O3,42.7,-176.9,327.6
O4,-53.9,-76.8,153.7
C5,71.1,3.1,138.3
C6,46.7,92.7,19.5
C7,112.8,97.7,-89.7
C8,86.5,191.0,-199.0
C9,19.2,110.0,-319.7
O10,-118.5,69.6,-276.2
H11,-248.6,-183.0,263.8
H12,-169.1,-311.8,348.9
H13,-187.7,-302.5,171.3
H14,81.9,56.0,236.7
H15,156.5,-56.6,115.7
H16,-38.0,161.3,35.3
H17,198.0,18.2,-96.7
H18,26.8,275.1,-172.7
H19,188.3,227.6,-241.7
H20,5.7,181.3,-405.0
H21,82.2,33.5,-352.2
H22,-98.5,16.4,-192.8

Relaxed:
atom,x (pm),y (pm),z (pm)
C1,-172.8,-245.9,263.1
C2,-45.6,-166.9,255.0
O3,48.4,-177.2,329.4
O4,-48.8,-80.8,151.4
C5,69.8,-0.3,136.5
C6,44.5,95.1,25.1
C7,116.2,97.1,-87.3
C8,89.5,188.5,-202.6
C9,19.5,113.2,-315.3
O10,-108.3,66.7,-276.5
H11,-257.7,-178.4,270.3
H12,-169.2,-311.3,349.3
H13,-184.9,-304.7,172.3
H14,88.5,51.0,230.9
H15,154.9,-64.9,115.5
H16,-36.3,166.2,38.9
H17,195.9,24.3,-99.7
H18,25.9,271.3,-171.1
H19,183.0,230.0,-240.7
H20,2.9,179.4,-400.0
H21,82.4,30.3,-349.3
H22,-97.6,17.1,-194.9